# Conformers (calculated, isolated molecules, atoms numbered as in the SMILES, hydrogens last, machine-learned potential, ±0.1 kcal/mol)

## CO[C@@H]1[C@@H](NCc2csnn2)NC[C@H]([P@](C)CSC)[C@H]1F

conformer	shape	relative energy (kcal/mol)
1	C1-O2-C3-C4 -141°; C3-C4-N5-C6 -74°; C4-N5-C6-C7 -53°; N5-C6-C7-C8 97°; C13-C14-P15-C16 156°; O2 on C3 equatorial; N5 on C4 equatorial; P15 on C14 equatorial; F21 on C20 equatorial	0.00
2	C1-O2-C3-C4 -153°; C3-C4-N5-C6 41°; C4-N5-C6-C7 66°; N5-C6-C7-C8 69°; C13-C14-P15-C16 171°; O2 on C3 equatorial; N5 on C4 equatorial; P15 on C14 equatorial; F21 on C20 equatorial	0.56
3	C1-O2-C3-C4 -133°; C3-C4-N5-C6 -160°; C4-N5-C6-C7 82°; N5-C6-C7-C8 6°; C13-C14-P15-C16 167°; O2 on C3 equatorial; N5 on C4 equatorial; P15 on C14 equatorial; F21 on C20 equatorial	0.85
4	C1-O2-C3-C4 -142°; C3-C4-N5-C6 -89°; C4-N5-C6-C7 -71°; N5-C6-C7-C8 -98°; C13-C14-P15-C16 163°; O2 on C3 equatorial; N5 on C4 equatorial; P15 on C14 equatorial; F21 on C20 equatorial	2.60
5	C1-O2-C3-C4 -96°; C3-C4-N5-C6 -168°; C4-N5-C6-C7 77°; N5-C6-C7-C8 -104°; C13-C14-P15-C16 168°; O2 on C3 equatorial; N5 on C4 equatorial; P15 on C14 equatorial; F21 on C20 equatorial	3.18

## CO[C@@H]1[C@@H](NN)CO[C@@]2(N(C)C)C[C@@H](C)CN[C@@]12O

conformer	shape	relative energy (kcal/mol)
1	C1-O2-C3-C4 -89°; C3-C4-N5-N6 71°; C4-N5-N6-H26 -94°; O8-C9-N10-C11 40°; N17-C18-O19-H45 -100°; hydrogen bond O19-H···N10 1.92 Å	0.00
2	C1-O2-C3-C4 -118°; C3-C4-N5-N6 -72°; C4-N5-N6-H26 -94°; O8-C9-N10-C11 43°; N17-C18-O19-H45 -143°; hydrogen bond N6-H···O2 2.16 Å; hydrogen bond O19-H···N10 1.99 Å	5.73
3	C1-O2-C3-C4 60°; C3-C4-N5-N6 47°; C4-N5-N6-H26 157°; O8-C9-N10-C11 -42°; N17-C18-O19-H45 -91°; hydrogen bond O19-H···N10 1.97 Å	6.24
4	C1-O2-C3-C4 -111°; C3-C4-N5-N6 -77°; C4-N5-N6-H26 -94°; O8-C9-N10-C11 -90°; N17-C18-O19-H45 -151°; O2 on C3 equatorial; N5 on C4 equatorial; N10 on C9 equatorial; C13 on C9 axial; N17 on C18 equatorial; O19 on C18 axial; O8 on C9 equatorial; N10 on C9 axial; C15 on C14 equatorial; O19 on C18 equatorial; C3 on C18 axial; hydrogen bond N6-H···O2 2.26 Å	6.36
5	C1-O2-C3-C4 -131°; C3-C4-N5-N6 -169°; C4-N5-N6-H26 85°; O8-C9-N10-C11 -56°; N17-C18-O19-H45 71°; hydrogen bond O19-H···O2 2.28 Å	6.67

## CO[C@@H]1[C@@H](NN)CO[C@]2(N(C)C)C[C@H](C)CN[C@@]12O

conformer	shape	relative energy (kcal/mol)
1	C1-O2-C3-C4 -131°; C3-C4-N5-N6 -168°; C4-N5-N6-H26 -156°; O8-C9-N10-C11 -60°; N17-C18-O19-H45 -154°; O2 on C3 equatorial; N5 on C4 equatorial; N10 on C9 axial; C13 on C9 equatorial; N17 on C18 equatorial; O19 on C18 axial; O8 on C9 equatorial; N10 on C9 axial; C15 on C14 equatorial; O19 on C18 axial; C3 on C18 equatorial; hydrogen bond O19-H···O8 2.03 Å	0.00
2	C1-O2-C3-C4 -92°; C3-C4-N5-N6 64°; C4-N5-N6-H26 24°; O8-C9-N10-C11 -59°; N17-C18-O19-H45 -152°; O2 on C3 equatorial; N5 on C4 equatorial; N10 on C9 axial; C13 on C9 equatorial; N17 on C18 equatorial; O19 on C18 axial; O8 on C9 equatorial; N10 on C9 axial; C15 on C14 equatorial; O19 on C18 axial; C3 on C18 equatorial; hydrogen bond O19-H···O8 2.01 Å	1.24
3	C1-O2-C3-C4 40°; C3-C4-N5-N6 57°; C4-N5-N6-H26 29°; O8-C9-N10-C11 167°; N17-C18-O19-H45 -151°; O2 on C3 equatorial; N5 on C4 equatorial; N10 on C9 axial; C13 on C9 equatorial; N17 on C18 equatorial; O19 on C18 axial; O8 on C9 equatorial; N10 on C9 axial; C15 on C14 equatorial; O19 on C18 axial; C3 on C18 equatorial; hydrogen bond O19-H···O8 2.03 Å	2.11
4	C1-O2-C3-C4 -97°; C3-C4-N5-N6 -166°; C4-N5-N6-H26 -32°; O8-C9-N10-C11 -61°; N17-C18-O19-H45 72°; O2 on C3 equatorial; N5 on C4 equatorial; N10 on C9 axial; C13 on C9 equatorial; N17 on C18 equatorial; O19 on C18 axial; O8 on C9 equatorial; N10 on C9 axial; C15 on C14 equatorial; O19 on C18 axial; C3 on C18 equatorial; hydrogen bond O19-H···O2 2.23 Å	2.13
5	C1-O2-C3-C4 -94°; C3-C4-N5-N6 65°; C4-N5-N6-H26 -154°; O8-C9-N10-C11 -61°; N17-C18-O19-H45 73°; O2 on C3 equatorial; N5 on C4 equatorial; N10 on C9 axial; C13 on C9 equatorial; N17 on C18 equatorial; O19 on C18 axial; O8 on C9 equatorial; N10 on C9 axial; C15 on C14 equatorial; O19 on C18 axial; C3 on C18 equatorial; hydrogen bond O19-H···O2 2.22 Å	2.24

## CO[C@@H]1[C@H](NN)CO[C@@]2(N(C)C)C[C@@H](C)CN[C@@]12O

conformer	shape	relative energy (kcal/mol)
1	C1-O2-C3-C4 -83°; C3-C4-N5-N6 77°; C4-N5-N6-H26 152°; O8-C9-N10-C11 39°; N17-C18-O19-H45 -102°; hydrogen bond N5-H···O19 2.17 Å; hydrogen bond O19-H···N10 1.89 Å	0.00
2	C1-O2-C3-C4 -94°; C3-C4-N5-N6 77°; C4-N5-N6-H26 78°; O8-C9-N10-C11 39°; N17-C18-O19-H45 -102°; hydrogen bond N5-H···O19 2.20 Å; hydrogen bond N6-H···O2 2.28 Å; hydrogen bond O19-H···N10 1.89 Å	2.41
3	C1-O2-C3-C4 -94°; C3-C4-N5-N6 76°; C4-N5-N6-H26 -40°; O8-C9-N10-C11 -39°; N17-C18-O19-H45 -46°; hydrogen bond N5-H···O19 2.23 Å; hydrogen bond N6-H···O2 2.26 Å	6.58
4	C1-O2-C3-C4 -111°; C3-C4-N5-N6 171°; C4-N5-N6-H26 -86°; O8-C9-N10-C11 38°; N17-C18-O19-H45 162°; hydrogen bond O19-H···O2 2.03 Å	6.85

## CO[C@@H]1[C@@H]2[C@@H](Br)CNC[C@]2(CCO)CO[C@H]1NN

conformer	shape	relative energy (kcal/mol)
1	C1-O2-C3-C4 -170°; C9-C10-C11-C12 160°; C10-C11-C12-O13 54°; C11-C12-O13-H34 177°; O15-C16-N17-N18 -63°; hydrogen bond N8-H···O2 2.27 Å	0.00
2	C1-O2-C3-C4 -151°; C9-C10-C11-C12 -168°; C10-C11-C12-O13 -70°; C11-C12-O13-H34 82°; O15-C16-N17-N18 -66°	0.26
3	C1-O2-C3-C4 -70°; C9-C10-C11-C12 76°; C10-C11-C12-O13 -60°; C11-C12-O13-H34 56°; O15-C16-N17-N18 -74°; hydrogen bond O13-H···N8 1.92 Å	0.46
4	C1-O2-C3-C4 -153°; C9-C10-C11-C12 -52°; C10-C11-C12-O13 -179°; C11-C12-O13-H34 178°; O15-C16-N17-N18 57°	1.87
5	C1-O2-C3-C4 -149°; C9-C10-C11-C12 74°; C10-C11-C12-O13 -81°; C11-C12-O13-H34 -173°; O15-C16-N17-N18 63°; hydrogen bond N8-H···O13 2.08 Å	2.13

## CO[C@@H]1[C@@H]2[C@H](Br)CNC[C@@]2(CCO)CO[C@@H]1NN

conformer	shape	relative energy (kcal/mol)
1	C1-O2-C3-C4 -124°; C9-C10-C11-C12 81°; C10-C11-C12-O13 83°; C11-C12-O13-H34 -20°; O15-C16-N17-N18 56°; O2 on C3 axial; C5 on C4 equatorial; C9 on C10 equatorial; C11 on C10 axial; N17 on C16 equatorial; C3 on C4 equatorial; Br6 on C5 axial; C11 on C10 axial; C14 on C10 equatorial; hydrogen bond O13-H···O15 1.99 Å	0.00
2	C1-O2-C3-C4 -124°; C9-C10-C11-C12 79°; C10-C11-C12-O13 -169°; C11-C12-O13-H34 -55°; O15-C16-N17-N18 56°; O2 on C3 axial; C5 on C4 equatorial; C9 on C10 equatorial; C11 on C10 axial; N17 on C16 equatorial; C3 on C4 equatorial; Br6 on C5 axial; C11 on C10 axial; C14 on C10 equatorial	2.86
3	C1-O2-C3-C4 -126°; C9-C10-C11-C12 86°; C10-C11-C12-O13 -59°; C11-C12-O13-H34 -175°; O15-C16-N17-N18 -42°; O2 on C3 axial; C5 on C4 equatorial; C9 on C10 equatorial; C11 on C10 axial; N17 on C16 equatorial; C3 on C4 equatorial; Br6 on C5 axial; C11 on C10 axial; C14 on C10 equatorial	2.90
4	C1-O2-C3-C4 -123°; C9-C10-C11-C12 -12°; C10-C11-C12-O13 171°; C11-C12-O13-H34 59°; O15-C16-N17-N18 56°; O2 on C3 axial; C5 on C4 equatorial; C9 on C10 equatorial; C11 on C10 axial; N17 on C16 equatorial; C3 on C4 equatorial; Br6 on C5 axial; C11 on C10 axial; C14 on C10 equatorial	5.10
5	C1-O2-C3-C4 -139°; C9-C10-C11-C12 87°; C10-C11-C12-O13 -59°; C11-C12-O13-H34 -175°; O15-C16-N17-N18 159°; O2 on C3 axial; C5 on C4 equatorial; C9 on C10 equatorial; C11 on C10 axial; N17 on C16 equatorial; C3 on C4 equatorial; Br6 on C5 axial; C11 on C10 axial; C14 on C10 equatorial	5.93